Enthalpies of isomers of C5H10O3S, calculated (gas phase, 298.15 K, machine-learned potential, ±0.19 kcal/mol)

isomer: enthalpy above the lowest of these (kcal/mol)
- COC[C@H]1O[C@@H]1[S@](C)=O: 0.0
- COC[C@H]1O[C@@H]1[S@@](C)=O: 0.6
- COC[C@H]1O[C@H]1[S@](C)=O: 1.3
- COC[C@H]1O[C@H]1[S@@](C)=O: 1.9